Reaction enthalpies from bond strengths, computed (isolated molecules, 298.15 K, bond dissociation enthalpies in kJ/mol, from a machine-learned potential, ±2 kJ/mol)

CCC(Br)CF + CCl -> CCCC(Br)CF + Cl; broken C-H in CCC(Br)CF 426, C-Cl in CCl 350; formed C-C in CCCC(Br)CF 376, H-Cl in Cl 431; ΔH 776 - 807 = -31 kJ/mol

C=C(COC=CF)SC + CCl -> C + C=C(COC=CF)SCCl; broken H-C in C=C(COC=CF)SC 397, C-Cl in CCl 350; formed H-C in C 438, C-Cl in C=C(COC=CF)SCCl 318; ΔH 747 - 756 = -9 kJ/mol

O=C(O)CC=CCCO + O -> OO + CCC=CCC(=O)O; broken O-C in O=C(O)CC=CCCO 404, O-H in O 496; formed O-O in OO 210, C-H in CCC=CCC(=O)O 425; ΔH 900 - 635 = 265 kJ/mol

C=C(C)C#N + Cl -> C=C(C)Cl + C#N; broken C-C in C=C(C)C#N 541, Cl-H in Cl 431; formed C-Cl in C=C(C)Cl 393, C-H in C#N 528; ΔH 972 - 921 = 51 kJ/mol

CCC=NCC(C)(C)C + ClCl -> CC(C)(C)CCl + CCC=NCl; broken C-N in CCC=NCC(C)(C)C 320, Cl-Cl in ClCl 242; formed C-Cl in CC(C)(C)CCl 360, N-Cl in CCC=NCl 227; ΔH 562 - 587 = -25 kJ/mol